Computed torsional profiles of CS[C@@H]1O[C@@H]1P(C)C (gas phase, the rest relaxed at each angle, atoms numbered as in the SMILES, hydrogens last, ±0.4 kJ/mol)

| O4-C5-P6-C7 angle (degrees) | relative energy (kJ/mol) |
| --- | --- |
| -120 | 9.6 |
| -60 | 13.2 |
| 0 | 16.0 |
| 60 | 3.4 |
| 120 | 2.5 |
| 180 | 0.7 |